**Conformers (calculated, isolated molecules, atoms numbered as in the SMILES, hydrogens last, ±0.4 kJ/mol)**

CC(C)c1ccc(B(O)O)[nH]1:

| conformer | shape | relative energy (kJ/mol) |
| --- | --- | --- |
| 1 | C1-C2-C4-C5 -7°; C6-C7-B8-O9 -179°; C7-B8-O9-H21 -180°; C7-B8-O10-H22 1° | 0.00 |
| 2 | C1-C2-C4-C5 124°; C6-C7-B8-O9 -179°; C7-B8-O9-H21 179°; C7-B8-O10-H22 180° | 15.06 |
| 3 | C1-C2-C4-C5 53°; C6-C7-B8-O9 -179°; C7-B8-O9-H21 180°; C7-B8-O10-H22 -180° | 16.22 |
| 4 | C1-C2-C4-C5 58°; C6-C7-B8-O9 167°; C7-B8-O9-H21 -8°; C7-B8-O10-H22 177° | 18.63 |

C1CCc2nn[nH]c2CSC1:

| conformer | shape | relative energy (kJ/mol) |
| --- | --- | --- |
| 1 | differs in other angles | 0.00 |
| 2 | differs in other angles | 2.72 |
| 3 | differs in other angles | 6.24 |

CC(=O)Nc1nc(C(N)=O)ns1:

| conformer | shape | relative energy (kJ/mol) |
| --- | --- | --- |
| 1 | C1-C2-N4-C5 179°; C2-N4-C5-N6 180°; N6-C7-C8-N9 180°; C7-C8-N9-H17 179° | 0.00 |
| 2 | C1-C2-N4-C5 179°; C2-N4-C5-N6 180°; N6-C7-C8-N9 -1°; C7-C8-N9-H17 2° | 5.87 |
| 3 | C1-C2-N4-C5 0°; C2-N4-C5-N6 0°; N6-C7-C8-N9 180°; C7-C8-N9-H17 1° | 25.05 |
| 4 | C1-C2-N4-C5 1°; C2-N4-C5-N6 180°; N6-C7-C8-N9 179°; C7-C8-N9-H17 0° | 26.69 |
| 5 | C1-C2-N4-C5 0°; C2-N4-C5-N6 180°; N6-C7-C8-N9 1°; C7-C8-N9-H17 -179° | 28.13 |

O=[N+]([O-])[C@@H]1CCN[C@@H]1Cc1ccc2ncnnc2c1:

| conformer | shape | relative energy (kJ/mol) |
| --- | --- | --- |
| 1 | O1-N2-C4-C5 40°; N7-C8-C9-C10 170°; C8-C9-C10-C11 115° | 0.00 |
| 2 | O1-N2-C4-C5 42°; N7-C8-C9-C10 166°; C8-C9-C10-C11 -69° | 0.69 |
| 3 | O1-N2-C4-C5 -144°; N7-C8-C9-C10 71°; C8-C9-C10-C11 -77° | 1.50 |
| 4 | O1-N2-C4-C5 40°; N7-C8-C9-C10 66°; C8-C9-C10-C11 74° | 3.15 |